Reaction enthalpies from bond strengths (computed, gas phase, 298.15 K, bond dissociation enthalpies in kJ/mol, machine-learned potential, ±2 kJ/mol):

CC(C)(C)c1ccccc1C1CC1 + bromine, BrBr → CC(C)(C)Br + Brc1ccccc1C1CC1; broken C-C in CC(C)(C)c1ccccc1C1CC1 381.6, Br-Br in bromine, BrBr 192.5; formed C-Br in CC(C)(C)Br 297.3, C-Br in Brc1ccccc1C1CC1 339.9; ΔH 574.1 - 637.2 = -63.1 kJ/mol

NCc1ccc([N+](=O)[O-])o1 + hydrogen, [H][H] → Cc1ccc([N+](=O)[O-])o1 + ammonia, N; broken C-N in NCc1ccc([N+](=O)[O-])o1 291.7, H-H in hydrogen, [H][H] 435.4; formed C-H in Cc1ccc([N+](=O)[O-])o1 363.2, N-H in ammonia, N 448.6; ΔH 727.1 - 811.8 = -84.7 kJ/mol

CC(C)(C)N1CCN(N)CC1 + hydrogen chloride, Cl → CC(C)(CCl)N1CCN(N)CC1 + hydrogen, [H][H]; broken C-H in CC(C)(C)N1CCN(N)CC1 423.8, Cl-H in hydrogen chloride, Cl 431.1; formed C-Cl in CC(C)(CCl)N1CCN(N)CC1 351.7, H-H in hydrogen, [H][H] 435.4; ΔH 854.9 - 787.1 = 67.8 kJ/mol

C=C(COC=CC(C)=O)P(C)C + methane, C → acetone, CC(C)=O + C=COCC(=C)P(C)C; broken C-C in C=C(COC=CC(C)=O)P(C)C 413.5, C-H in methane, C 438.0; formed C-C in acetone, CC(C)=O 352.2, C-H in C=COCC(=C)P(C)C 471.8; ΔH 851.5 - 824.0 = 27.5 kJ/mol